Conformers, computed (isolated molecules, atoms numbered as in the SMILES, hydrogens last, machine-learned potential, ±0.4 kJ/mol)

C#C[C@H]1CCCC[C@@H](OCCS(C)(=O)=O)[C@H]1C#Cc1ccccc1

conformer	shape	relative energy (kJ/mol)
1	C7-C8-O9-C10 -82°; C8-O9-C10-C11 173°; O9-C10-C11-S12 70°; C10-C11-S12-C13 -73°	0.0
2	C7-C8-O9-C10 -79°; C8-O9-C10-C11 165°; O9-C10-C11-S12 -68°; C10-C11-S12-C13 81°	1.4
3	C7-C8-O9-C10 -171°; C8-O9-C10-C11 -108°; O9-C10-C11-S12 161°; C10-C11-S12-C13 -177°	13.2
4	C7-C8-O9-C10 -86°; C8-O9-C10-C11 -104°; O9-C10-C11-S12 76°; C10-C11-S12-C13 170°	15.0
5	C7-C8-O9-C10 -177°; C8-O9-C10-C11 174°; O9-C10-C11-S12 175°; C10-C11-S12-C13 180°	16.2

C#C[C@H]1CCCC[C@@H](OCCS(C)(=O)=O)[C@@H]1C#Cc1ccccc1

conformer	shape	relative energy (kJ/mol)
1	C7-C8-O9-C10 -85°; C8-O9-C10-C11 179°; O9-C10-C11-S12 77°; C10-C11-S12-C13 -70°	0.0
2	C7-C8-O9-C10 -152°; C8-O9-C10-C11 -175°; O9-C10-C11-S12 -70°; C10-C11-S12-C13 76°	5.6
3	C7-C8-O9-C10 -89°; C8-O9-C10-C11 167°; O9-C10-C11-S12 -68°; C10-C11-S12-C13 83°	10.0
4	C7-C8-O9-C10 -155°; C8-O9-C10-C11 -173°; O9-C10-C11-S12 175°; C10-C11-S12-C13 176°	11.9

c1ccc(O[N@]2C[C@@H]2[C@H]2CO2)cc1

conformer	shape	relative energy (kJ/mol)
1	C3-C4-O5-N6 -9°; C4-O5-N6-C7 162°; C7-C8-C9-C10 123°	0.0
2	C3-C4-O5-N6 -4°; C4-O5-N6-C7 166°; C7-C8-C9-C10 22°	5.1
3	C3-C4-O5-N6 0°; C4-O5-N6-C7 163°; C7-C8-C9-C10 20°	5.1

c1ccc(O[N@]2C[C@@H]2[C@@H]2CO2)cc1

conformer	shape	relative energy (kJ/mol)
1	C3-C4-O5-N6 -1°; C4-O5-N6-C7 161°; C7-C8-C9-C10 -170°	0.0
2	C3-C4-O5-N6 -177°; C4-O5-N6-C7 162°; C7-C8-C9-C10 76°	1.0